Enthalpies of isomers, calculated (isolated molecules, 298.15 K, machine-learned potential, ±0.3 kcal/mol)

C17H22FN3O2:

isomer	relative enthalpy (kcal/mol)
C=C[C@@]12CCOC[C@@]1(F)CC[C@H](NC(=O)Nc1ccncc1)C2	0.0
C=C[C@@]12CCOC[C@]1(F)CC[C@H](NC(=O)Nc1ccncc1)C2	2.4
C=C[C@@]12CCOC[C@@]1(F)CC[C@@H](NC(=O)Nc1ccncc1)C2	4.8
C=C[C@@]12CCOC[C@]1(F)CC[C@@H](NC(=O)Nc1ccncc1)C2	6.3

C12H13F2N3O2S:

isomer	relative enthalpy (kcal/mol)
O=C(N[C@@H]1[C@H]2SC[C@@H](CO)[C@@H]12)c1ccnc(C(F)F)n1	0.0
O=C(N[C@@H]1[C@@H]2SC[C@@H](CO)[C@H]12)c1ccnc(C(F)F)n1	3.3